Conformers (computed, isolated molecules, atoms numbered as in the SMILES, hydrogens last, from a machine-learned potential, ±0.4 kJ/mol)

O=C1[C@@H](S)CC[C@H]1Oc1ccccc1:

conformer,shape,relative energy (kJ/mol)
1,C2-C3-S4-H16 -49°; C6-C7-O8-C9 -151°; C7-O8-C9-C10 -24°,0.0
2,C2-C3-S4-H16 -50°; C6-C7-O8-C9 -165°; C7-O8-C9-C10 -12°,1.4
3,C2-C3-S4-H16 61°; C6-C7-O8-C9 -175°; C7-O8-C9-C10 175°,2.7
4,C2-C3-S4-H16 49°; C6-C7-O8-C9 -148°; C7-O8-C9-C10 155°,7.6
5,C2-C3-S4-H16 -50°; C6-C7-O8-C9 59°; C7-O8-C9-C10 90°,7.7

O=C1[C@H](S)CC[C@@H]1S:

conformer,shape,relative energy (kJ/mol)
1,C2-C3-S4-H10 39°; C6-C7-S8-H16 -163°,0.0
2,C2-C3-S4-H10 54°; C6-C7-S8-H16 -62°,3.7
3,C2-C3-S4-H10 49°; C6-C7-S8-H16 58°,6.3
4,C2-C3-S4-H10 -48°; C6-C7-S8-H16 54°,13.5
5,C2-C3-S4-H10 -168°; C6-C7-S8-H16 57°,15.6

O=C1[C@@H](S)CC[C@@H]1c1ccc(F)cc1:

conformer,shape,relative energy (kJ/mol)
1,C2-C3-S4-H16 -40°; C6-C7-C8-C9 179°,0.0
2,C2-C3-S4-H16 -40°; C6-C7-C8-C9 111°,0.1
3,C2-C3-S4-H16 -52°; C6-C7-C8-C9 174°,0.3
4,C2-C3-S4-H16 -51°; C6-C7-C8-C9 69°,3.3
5,C2-C3-S4-H16 173°; C6-C7-C8-C9 -177°,6.9

O=C1[C@H](S)CC[C@@H]1c1ccc(F)cc1:

conformer,shape,relative energy (kJ/mol)
1,C2-C3-S4-H16 54°; C6-C7-C8-C9 -64°,0.0
2,C2-C3-S4-H16 51°; C6-C7-C8-C9 -1°,3.4
3,C2-C3-S4-H16 45°; C6-C7-C8-C9 -94°,6.6
4,C2-C3-S4-H16 -156°; C6-C7-C8-C9 -63°,9.3
5,C2-C3-S4-H16 -65°; C6-C7-C8-C9 87°,10.5

O=C1[C@H](S)CC[C@@H]1c1cccs1:

conformer,shape,relative energy (kJ/mol)
1,C2-C3-S4-H14 52°; C6-C7-C8-C9 127°,0.0
2,C2-C3-S4-H14 54°; C6-C7-C8-C9 -80°,1.6
3,C2-C3-S4-H14 46°; C6-C7-C8-C9 -95°,3.6
4,C2-C3-S4-H14 29°; C6-C7-C8-C9 138°,5.9
5,C2-C3-S4-H14 -44°; C6-C7-C8-C9 156°,7.2

O=C1[C@H](S)CC[C@@H]1c1ccncc1:

conformer,shape,relative energy (kJ/mol)
1,C2-C3-S4-H15 54°; C6-C7-C8-C9 117°,0.0
2,C2-C3-S4-H15 52°; C6-C7-C8-C9 -179°,2.8
3,C2-C3-S4-H15 47°; C6-C7-C8-C9 -96°,6.6
4,C2-C3-S4-H15 41°; C6-C7-C8-C9 175°,7.1
5,C2-C3-S4-H15 -52°; C6-C7-C8-C9 6°,11.1